## Geometry, calculated (isolated molecules, Å, at the energy minimum)

### COC(=O)[C@@H]1C[C@@H](SC)CN[C@H]([Si](C)(C)C)[C@H]1N, C12H26N2O2SSi

Rotational constants (GHz): 0.432, 0.252, 0.202

44
COC(=O)[C@@H]1C[C@@H](SC)CN[C@H]([Si](C)(C)C)[C@H]1N
Si -1.4870 -2.1841 -0.5896
H -1.9811 3.6938 -0.9452
H 1.5637 0.7696 -2.3979
H -0.0112 -3.7369 -1.8486
C 0.0480 1.1158 1.4058
C -0.8988 -3.1478 -2.0841
H -3.2978 -0.5329 -0.2217
C 1.8099 1.6311 -0.4671
C -1.8600 -3.3552 0.8106
H -0.0289 1.3452 2.4767
C 1.4996 1.4370 1.0155
O -0.5463 3.2232 0.4780
O -2.1769 1.7038 0.6797
C 1.4425 0.4558 -1.3613
H 2.1241 0.6326 1.4150
C -0.1110 -0.9723 -0.1033
H 4.3552 0.8574 1.1546
H 5.5095 1.0059 -0.1737
H 0.0572 -0.9469 3.2176
C -0.3629 -0.3649 1.2947
H -2.8285 -0.5636 -1.9117
H 1.8094 2.3463 1.5302
H 1.2537 2.4997 -0.8172
H -2.1955 -2.8189 1.6981
H 2.1338 -0.3811 -1.1894
H -2.3135 4.2946 0.6867
H -3.8408 -1.8558 -1.2678
H 1.2812 -1.2208 2.1738
C -1.5338 4.1157 -0.0491
S 3.5332 2.1420 -0.7327
H -0.3437 -0.2522 -2.0159
H -2.6470 -4.0520 0.5156
C 4.4660 0.8255 0.0736
C -3.0043 -1.1933 -1.0380
H -0.9774 -3.9288 1.0917
H -1.0039 5.0333 -0.2781
H -1.6742 -3.8353 -2.4262
N 0.2737 -1.2392 2.2736
H -1.4320 -0.3805 1.5175
H 0.8160 -1.5651 -0.0174
H 4.1865 -0.1561 -0.3023
H -0.6524 -2.4938 -2.9225
C -1.0150 2.0034 0.7926
N 0.0606 0.0458 -1.1408

### COC(=O)[C@@H]1C[C@@H]([Si](C)(C)C)N(C)[C@@H]2CCCN[C@@H]2S1, C14H28N2O2SSi

Rotational constants (GHz): 0.353, 0.231, 0.174

48
COC(=O)[C@@H]1C[C@@H]([Si](C)(C)C)N(C)[C@@H]2CCCN[C@@H]2S1
H -3.6758 2.3587 1.6572
H -3.4014 0.6357 1.3933
H -1.6025 4.3583 0.9878
H 2.1700 1.3037 -0.5102
H -3.1807 2.9469 -1.3687
C 0.4314 0.4114 1.5248
C -1.5095 -2.3929 -2.4553
H -1.4476 -0.3124 -2.9513
H 1.8800 -0.9786 -1.2473
H -1.6821 -2.9257 -0.4844
H 2.1549 -0.6756 0.7749
H 1.1061 -1.9476 -3.2929
H 0.9614 -0.2047 -3.4637
C -0.4306 0.5178 0.2666
S 0.4683 -2.3395 1.0331
H -0.2093 0.3373 2.4055
O 3.2372 -1.4945 2.7151
C 1.3426 -0.8076 1.4859
C -0.9290 -1.2273 -3.2388
C 1.3108 1.4170 -1.1905
H 3.8983 -0.9569 4.6088
H -0.1759 4.0201 0.0168
H -1.0507 -3.3299 -2.8081
C 0.7965 -0.9085 -1.4282
H 3.3274 -2.6262 4.4526
H 0.6713 -2.9955 -1.2128
H 4.8725 -2.1444 3.6961
H -0.2374 3.5125 1.7052
N 0.2910 0.4053 -1.0059
C 3.8703 -1.8259 3.9569
H -2.9484 1.2136 -1.6232
H 1.0593 1.2988 1.6575
C 1.9652 -1.0897 2.8368
H -2.5850 -2.4680 -2.6107
H -1.0846 -1.3861 -4.3065
H -2.4612 1.5053 2.6045
C 0.1659 -2.1312 -0.7589
H -1.1301 -0.3220 0.2802
O 1.3981 -0.9710 3.8919
Si -1.6281 1.9895 0.3099
C -2.4416 2.1441 -1.3619
C -2.9085 1.5839 1.6123
C -0.8263 3.6154 0.7922
N -1.2668 -2.1796 -1.0279
H 1.6947 1.3802 -2.2096
C 0.5569 -1.0702 -2.9384
H -1.7046 2.3486 -2.1392
H 0.8877 2.4072 -1.0314

### COC(=O)[C@@H]1C[C@H]([Si](C)(C)C)N(C)[C@@H]2CCCN[C@@H]2S1, C14H28N2O2SSi

Rotational constants (GHz): 0.287, 0.255, 0.155

48
COC(=O)[C@@H]1C[C@H]([Si](C)(C)C)N(C)[C@@H]2CCCN[C@@H]2S1
H 0.2212 2.8317 -1.5669
C 1.4529 0.3185 -1.4381
H -3.2063 -4.0493 -3.0087
C 2.4053 1.8981 -3.0223
H -1.0537 1.9336 1.9986
O -1.4319 -2.9802 -2.8597
C -0.1385 -2.3904 3.0022
H -0.2157 -2.6499 4.0598
H 1.6886 -0.6317 -0.9625
H 0.5116 1.3824 4.0609
C 1.1777 2.7801 -1.0389
H 2.1794 1.3757 0.2482
H 1.1788 3.5640 -0.2838
N 2.5621 0.6428 -2.2960
H 2.1897 3.9772 -2.5148
H -2.3939 -0.6241 4.2612
H -2.0258 -0.2809 0.0125
S -0.1134 -0.0154 -2.3652
O -3.0223 -1.6857 -1.9454
H 0.8027 -0.1533 4.8748
H -1.4992 -1.8499 0.6068
H -0.8661 -2.9975 2.4633
C -0.7197 -1.3633 -1.2961
C -0.2097 2.2210 1.3765
H 0.6387 2.4687 2.0318
H 0.8578 -2.6820 2.6646
N 0.0722 1.1574 0.4327
H 1.7910 0.3109 3.4932
H -2.4107 0.8787 3.3469
H 2.7125 -0.1221 -2.9395
C -1.1620 -0.9393 0.0989
H 1.5038 1.9021 -3.6522
H -2.8987 -0.6283 2.5744
C -2.4596 -3.5885 -3.6500
H 3.2675 2.0202 -3.6761
C -2.1938 -0.1871 3.2810
C -1.8656 -2.0037 -2.0489
C 0.7789 0.3393 3.9008
H -0.5058 3.1270 0.8524
H -1.9579 -4.3346 -4.2548
H 3.2721 3.0647 -1.4638
Si -0.4277 -0.5517 2.7811
H 0.0876 -2.0960 -1.2352
C 2.3273 3.0209 -2.0094
C 1.2622 1.4066 -0.3697
C -0.0873 -0.2163 0.9331
H -2.9409 -2.8430 -4.2776
H 0.8645 -0.7574 0.8201

### COC(=O)[C@@H]1C[C@@]1([C@@H](C(=O)O)c1snc(C#N)c1CN)C(C)(C)C, C16H21N3O4S

Rotational constants (GHz): 0.332, 0.205, 0.177

45
COC(=O)[C@@H]1C[C@@]1([C@@H](C(=O)O)c1snc(C#N)c1CN)C(C)(C)C
H 1.6200 2.0133 1.1231
H -2.5771 0.3620 -0.8207
O 1.7218 2.1209 -1.3413
N 2.8994 -2.0539 0.5517
C -1.4560 -1.6917 0.5198
H 2.1353 -0.2449 -3.5634
C -0.5407 2.0295 1.4830
H 0.7282 -0.5293 -4.3300
C 3.1320 -3.4301 -1.3793
H -2.4767 1.9986 2.5313
H -1.7975 3.4006 0.3358
O -1.0468 -2.5263 1.4822
C 2.5308 -2.3215 -0.6928
C -2.3329 0.6918 0.1785
H -1.1951 2.8906 3.3322
H -1.8947 -0.3165 2.1172
H -0.4210 -4.3923 1.9153
H 1.1054 2.9087 2.5439
H -0.7321 4.1749 1.5145
C 0.0666 0.4841 -0.6432
H -0.0716 3.5799 0.0063
S 2.0636 -0.7534 1.0642
N 3.5838 -4.3146 -1.9743
H -1.6337 -4.3159 0.6038
C 0.6035 1.6841 -1.4005
H -0.0933 -1.8616 -2.5628
O -0.3631 2.2340 -2.1563
C -0.8805 0.8626 0.5165
C 0.9766 -1.6612 -2.6476
H -3.0490 1.3580 0.6341
H 1.1088 1.1551 2.5956
C -1.4087 1.9969 2.7467
C 1.5394 -1.4909 -1.2701
H -1.1786 1.1363 3.3732
H 0.0418 -3.8278 0.2869
H -0.5682 -0.0198 -1.3718
N 1.1502 -0.4268 -3.4164
C -0.7485 -3.8551 1.0335
C -0.8040 3.3706 0.7818
O -1.6110 -2.0273 -0.6318
H 0.0419 2.9827 -2.6118
C 0.9137 2.0122 1.9522
H 1.4374 -2.5405 -3.1073
C 1.1600 -0.5179 -0.3644
C -1.6793 -0.3280 1.0623

### COC(=O)[C@@H]1C[C@@]1([C@H](C(=O)O)c1snc(C#N)c1CN)C(C)(C)C, C16H21N3O4S

Rotational constants (GHz): 0.351, 0.171, 0.156

45
COC(=O)[C@@H]1C[C@@]1([C@H](C(=O)O)c1snc(C#N)c1CN)C(C)(C)C
N -1.1538 -0.8719 6.0386
H -1.7557 1.9604 1.2309
S 2.2624 -0.2349 2.5545
O 1.8151 1.6192 -1.4497
N 1.6159 -0.6462 3.9910
H 0.6754 -2.2890 1.3641
C 0.1119 -2.5171 -2.0278
C -0.7684 3.4215 -3.4956
H 2.4178 -1.0411 -1.7453
C 0.2905 -2.6902 0.4299
C 0.3125 -0.4272 3.9460
H -1.7681 3.7760 -3.2605
C -1.5340 -0.3821 -0.6403
C 2.1419 -1.6959 -0.9178
H -0.9746 -2.5891 -2.0677
C -0.7658 0.1982 -1.7928
C 1.9521 1.1463 -0.1988
H -2.0710 0.3480 -0.0567
O -1.1897 2.4572 -1.1087
C -0.2354 0.0606 2.7277
H -0.0459 3.9624 -2.8900
C -1.7058 0.3809 2.5802
C 0.7808 0.1902 1.7991
H 0.7357 -3.6749 0.2836
H -2.0508 -1.3174 -0.7928
H -0.0063 1.4921 0.3473
H 2.6833 1.9588 -1.7033
H -1.6529 2.4149 2.7946
H 0.4644 -2.0372 -2.9401
H -0.5552 3.5420 -4.5510
H -0.7083 -0.3474 -2.7181
H 2.6265 -1.3421 -0.0102
H 2.5458 -2.6860 -1.1304
O 3.0003 1.1973 0.3902
C -0.0368 -0.4041 -0.5837
H -2.1655 -0.3236 1.8898
H 0.5030 -3.5339 -2.0212
O -0.6662 2.0148 -3.2425
C 0.6437 0.6142 0.3574
C -0.4770 -0.6800 5.1191
H -2.1782 0.1993 3.5455
C 0.6221 -1.7975 -0.7734
H -0.7872 -2.8215 0.5347
N -2.0581 1.7325 2.1690
C -0.8899 1.6635 -1.9748

### COC(=O)[C@@H]1C[C@@]1(C)CN, C7H13NO2

Rotational constants (GHz): 2.253, 0.807, 0.726

23
COC(=O)[C@@H]1C[C@@]1(C)CN
H -2.3163 0.4305 -1.6679
O 1.5844 1.2301 -1.1250
C 0.1617 -1.3413 -1.3609
H -2.6656 -1.7478 -0.3259
C 2.8890 1.9258 1.0262
C -0.8566 -0.6363 -0.5341
C 0.5958 -0.6821 -0.0716
N -2.2646 -0.9401 1.5394
C -1.7920 -1.5060 0.2831
O 2.0479 0.7679 1.0228
H -0.7370 1.2236 -1.6205
C -1.4538 0.6521 -1.0376
C 1.4409 0.5267 -0.1542
H 0.8019 -1.3124 0.7811
H 0.1591 -2.4215 -1.3790
H 0.4973 -0.8505 -2.2629
H -1.7915 1.2783 -0.2106
H -2.8203 -0.1129 1.3705
H 2.3096 2.8157 0.7949
H -1.4785 -0.6514 2.1082
H 3.6822 1.8187 0.2910
H -1.2929 -2.4512 0.5056
H 3.2992 1.9842 2.0275